Calculated positions (Å), relaxed molecules. Atoms in the order of the SMILES, hydrogens last

**BrC=C=CC1CCC1**

atom x y z
Br1 -0.056 -1.249 3.866
C2 1.086 -0.111 2.860
C3 1.270 -0.285 1.584
C4 1.419 -0.454 0.295
C5 0.523 0.158 -0.732
C6 -0.455 -0.775 -1.496
C7 -1.483 0.377 -1.468
C8 -0.696 0.990 -0.289
H9 1.543 0.667 3.450
H10 2.225 -1.092 -0.056
H11 1.122 0.718 -1.454
H12 -0.138 -1.165 -2.461
H13 -0.769 -1.598 -0.855
H14 -2.526 0.119 -1.303
H15 -1.406 0.996 -2.361
H16 -0.584 2.070 -0.246
H17 -1.074 0.630 0.668

Double bonds: C2=C3, C3=C4

**Cc1ccc([C@H]2COC(=O)[C@@H]2C)cc1**

atom x y z
C1 -0.288 -0.126 4.378
C2 -0.055 -0.166 2.895
C3 1.081 0.409 2.330
C4 1.282 0.393 0.953
C5 0.353 -0.196 0.100
C6 0.581 -0.209 -1.385
C7 0.621 -1.601 -2.012
O8 0.324 -1.406 -3.404
C9 -0.330 -0.228 -3.576
O10 -0.690 0.152 -4.651
C11 -0.498 0.462 -2.234
C12 -0.429 1.971 -2.331
C13 -0.786 -0.773 0.666
C14 -0.983 -0.759 2.039
H15 -0.839 0.773 4.659
H16 -0.870 -0.985 4.708
H17 0.653 -0.120 4.924
H18 1.820 0.870 2.972
H19 2.174 0.845 0.538
H20 1.531 0.289 -1.599
H21 1.593 -2.082 -1.943
H22 -0.136 -2.258 -1.581
H23 -1.483 0.158 -1.862
H24 -0.560 2.421 -1.347
H25 -1.202 2.346 -2.998
H26 0.537 2.282 -2.728
H27 -1.528 -1.241 0.032
H28 -1.872 -1.218 2.455

Double bond: C9=O10
Aromatic bonds: C2:C3, C2:C14, C3:C4, C4:C5, C5:C13, C13:C14

**CN(C)[C@H](CCl)c1ccccc1**

atom x y z
C1 -2.259 0.307 -0.140
N2 -1.343 -0.666 -0.717
C3 -1.917 -1.203 -1.939
C4 -0.038 -0.056 -0.929
C5 0.905 -0.925 -1.758
Cl6 1.159 -2.554 -1.078
C7 0.613 0.330 0.381
C8 1.347 1.510 0.466
C9 1.996 1.859 1.646
C10 1.909 1.028 2.757
C11 1.171 -0.149 2.680
C12 0.527 -0.499 1.498
H13 -2.445 1.151 -0.822
H14 -1.856 0.700 0.790
H15 -3.210 -0.179 0.072
H16 -1.339 -2.053 -2.295
H17 -2.924 -1.553 -1.723
H18 -1.983 -0.450 -2.741
H19 -0.144 0.867 -1.533
H20 1.879 -0.446 -1.799
H21 0.535 -1.062 -2.769
H22 1.408 2.166 -0.394
H23 2.558 2.781 1.700
H24 2.407 1.299 3.677
H25 1.098 -0.798 3.541
H26 -0.054 -1.407 1.432

Aromatic bonds: C7:C8, C7:C12, C8:C9, C9:C10, C10:C11, C11:C12

C4 [C@H]: H19, C5, C7 anticlockwise seen from N2